## Bonds broken and formed, calculated (gas phase, 298.15 K, bond dissociation enthalpies in kcal/mol, ±0.6 kcal/mol)

CC(=O)Oc1cccc(NC(=O)CN)c1 + water (O) → hydroxylamine (NO) + CC(=O)Nc1cccc(OC(C)=O)c1; broken N-C in CC(=O)Oc1cccc(NC(=O)CN)c1 84.7, O-H in water (O) 118.6; formed N-O in hydroxylamine (NO) 63.6, C-H in CC(=O)Nc1cccc(OC(C)=O)c1 97.9; ΔH 203.3 - 161.5 = 41.8 kcal/mol